Acidities (computed, gas phase, 298.15 K, ±0.02 eV)

CCCCCCCCO

| ion formed | atom | deprotonation enthalpy (eV) |
| --- | --- | --- |
| CCCCCCCC[O-] | O | 16.262 |

N#CCC=CF

| ion formed | atom | deprotonation enthalpy (eV) |
| --- | --- | --- |
| N#C[CH-]C=CF | C | 15.420 |

COC(=O)C1CC(CO)CO1

| ion formed | atom | deprotonation enthalpy (eV) |
| --- | --- | --- |
| COC(=O)C1CC(C[O-])CO1 | O | 15.949 |
| COC(=O)[C-]1CC(CO)CO1 | C | 15.977 |